Proton affinities of C=CCC(O)(O)CC1CO1, calculated (gas phase, 298.15 K, machine-learned potential, ±0.02 eV)

ion formed: atom; proton affinity (eV)
C=CCC(O)(O)CC1C[OH+]1: O; 8.961